Bond dissociation enthalpy by substituent, computed (gas phase, 298.15 K, machine-learned potential, ±2 kJ/mol):

substituent: molecule | product | bond dissociation enthalpy (kJ/mol)
H: CCCC(=O)c1ccccc1 | CCCC(=O)c1cc[c]cc1 + [H] | 472.0
nitro: CCCC(=O)c1cccc([N+](=O)[O-])c1 | CCCC(=O)c1cc[c]c([N+](=O)[O-])c1 + [H] | 484.2
hydroxymethyl: CCCC(=O)c1cccc(CO)c1 | CCCC(=O)c1cc[c]c(CO)c1 + [H] | 472.6
methylsulfonyl: CCCC(=O)c1cccc(S(C)(=O)=O)c1 | CCCC(=O)c1cc[c]c(S(C)(=O)=O)c1 + [H] | 479.1
bromo: CCCC(=O)c1cccc(Br)c1 | CCCC(=O)c1cc[c]c(Br)c1 + [H] | 477.7
formyl: CCCC(=O)c1cccc(C=O)c1 | CCCC(=O)c1cc[c]c(C=O)c1 + [H] | 474.3
tert-butyl: CCCC(=O)c1cccc(C(C)(C)C)c1 | CCCC(=O)c1cc[c]c(C(C)(C)C)c1 + [H] | 466.1
ethynyl: C#Cc1cccc(C(=O)CCC)c1 | C#Cc1[c]ccc(C(=O)CCC)c1 + [H] | 477.4

methoxy: COC(=S)Cc1ccco1 | COC(=S)[CH]c1ccco1 + [H] | 318.9
formyl: O=CC(=S)Cc1ccco1 | O=CC(=S)[CH]c1ccco1 + [H] | 314.7
aminomethyl: NCC(=S)Cc1ccco1 | NCC(=S)[CH]c1ccco1 + [H] | 305.2
ethyl: CCC(=S)Cc1ccco1 | CCC(=S)[CH]c1ccco1 + [H] | 310.1
4-aminophenyl: Nc1ccc(C(=S)Cc2ccco2)cc1 | Nc1ccc(C(=S)[CH]c2ccco2)cc1 + [H] | 314.2
4-methylphenyl: Cc1ccc(C(=S)Cc2ccco2)cc1 | Cc1ccc(C(=S)[CH]c2ccco2)cc1 + [H] | 309.8
H: S=CCc1ccco1 | S=C[CH]c1ccco1 + [H] | 294.2
4-fluorophenyl: Fc1ccc(C(=S)Cc2ccco2)cc1 | Fc1ccc(C(=S)[CH]c2ccco2)cc1 + [H] | 309.3

H: CCOO | [CH2]COO + [H] | 429.0
methoxycarbonyl: COC(=O)CCOO | COC(=O)[CH]COO + [H] | 397.0
methyl: CCCOO | C[CH]COO + [H] | 415.9
formyl: O=CCCOO | O=C[CH]COO + [H] | 381.0
ethynyl: C#CCCOO | C#C[CH]COO + [H] | 379.2
methoxy: COCCOO | CO[CH]COO + [H] | 399.5
methylsulfonyl: CS(=O)(=O)CCOO | CS(=O)(=O)[CH]COO + [H] | 417.5
aminomethyl: NCCCOO | NC[CH]COO + [H] | 414.8